Bond lengths and angles of c1cnnc(S[C@H]2CC[C@@H]3CCCC[C@H]3S2)c1, computed (isolated molecules, atoms numbered as in the SMILES, hydrogens last)

bond: length (Å)
C1:C2: 1.400
C2:N3: 1.323
N3:N4: 1.340
N4:C5: 1.328
C5-S6: 1.755
S6-C7: 1.811
C7-C8: 1.520
C8-C9: 1.524
C9-C10: 1.525
C10-C11: 1.529
C11-C12: 1.524
C12-C13: 1.524
C13-C14: 1.525
C14-C15: 1.526
C15-S16: 1.816
C5:C17: 1.406
C17:C1: 1.369
S16-C7: 1.813
C15-C10: 1.527

angle: value (degrees)
C2-C1-C17: 117.4
C1-C2-N3: 123.4
C2-N3-N4: 119.5
N3-N4-C5: 119.7
N4-C5-S6: 119.6
N4-C5-C17: 123.2
S6-C5-C17: 117.2
C5-S6-C7: 101.3
S6-C7-C8: 112.2
S6-C7-S16: 104.5
C8-C7-S16: 112.5
C7-C8-C9: 111.8
C8-C9-C10: 113.6
C9-C10-C11: 110.9